## Isomers (computed, isolated molecules, 298.15 K)

### C7H7BrF2O (±0.5 kcal/mol)

isomer	ΔH relative to the lowest isomer listed (kcal/mol)
FC(F)C[C@@H](Br)c1ccco1	0.0
FC(F)[C@@H](Br)Cc1ccco1	1.2

### C19H27NS (±0.3 kcal/mol)

isomer	ΔH relative to the lowest isomer listed (kcal/mol)
c1cc(SC[C@@H]2CCC[C@@H]3CCCC[C@H]32)c2c(n1)CCC2	0.0
c1cc(SC[C@@H]2CCC[C@@H]3CCCC[C@@H]32)c2c(n1)CCC2	2.2
c1cc(SC[C@@H]2CCC[C@H]3CCCC[C@@H]32)c2c(n1)CCC2	2.5
c1cc(SC[C@@H]2CCC[C@H]3CCCC[C@H]32)c2c(n1)CCC2	7.0

### C14H16F2N3O2P (±0.3 kcal/mol)

isomer	ΔH relative to the lowest isomer listed (kcal/mol)
C#CNC(=O)C[P@@](C)[C@]1(O)c2cnccc2C[C@@]1(N)C(F)F	0.0
C#CNC(=O)C[P@@](C)[C@@]1(O)c2cnccc2C[C@@]1(N)C(F)F	0.0
C#CNC(=O)C[P@@](C)[C@]1(O)c2cnccc2C[C@]1(N)C(F)F	1.2
C#CNC(=O)C[P@@](C)[C@@]1(O)c2cnccc2C[C@]1(N)C(F)F	2.0

### C10H9N3O (±0.2 kcal/mol)

isomer	ΔH relative to the lowest isomer listed (kcal/mol)
C#C/C(=C\Cc1cnncn1)C(C)=O	0.0
C#C/C(=C/Cc1cnncn1)C(C)=O	1.6

### C6H11FSi (±0.4 kcal/mol)

isomer	ΔH relative to the lowest isomer listed (kcal/mol)
F[C@@H]1C=CCC[C@@H]1[SiH3]	0.0
C[Si](C)(C)C=C=CF	4.2
FCC1=CCC[C@@H]1[SiH3]	4.9
C[Si](C)(C)CC#CF	17.3
FC[C@@H]1C[C@H]1/C=C/[SiH3]	26.0
FC/C(=C/[SiH3])C1CC1	27.2

### C5H8N2O2S (±0.2 kcal/mol)

isomer	ΔH relative to the lowest isomer listed (kcal/mol)
C[S@@](=O)C/C(CC#N)=N\O	0.0
C[S@@](=O)C/C(CC#N)=N/O	0.9